Distorted molecules: computed positions (Å) and forces (kJ/mol/Å, ±0.9); atoms in the order of the SMILES, hydrogens last

C[S@@](=O)/C=C/c1ccccc1

Energy above the relaxed shape: 942.3 kJ/mol

Positions:
C1 -3.958 -0.813 0.372
S2 -3.194 0.341 -0.523
O3 -3.316 1.782 0.406
C4 -1.623 0.023 -0.571
C5 -0.514 0.303 -0.074
C6 0.983 0.296 0.111
C7 1.381 -0.884 -0.783
C8 2.600 -1.216 -0.634
C9 3.597 -0.340 -0.207
C10 2.992 1.187 0.564
C11 1.711 1.193 0.627
H12 -3.847 -1.890 -0.118
H13 -3.411 -0.903 1.278
H14 -4.849 -0.548 0.570
H15 -1.451 -0.907 -1.156
H16 -0.810 1.479 0.488
H17 0.559 -1.296 -1.327
H18 3.033 -1.913 -1.283
H19 4.555 -0.285 -0.039
H20 3.874 1.631 1.114
H21 1.288 2.200 1.160

Forces:
C1 580.8 -655.4 -8.2
S2 -297.8 935.8 -11.7
O3 15.8 -423.8 -239.2
C4 94.3 -702.2 -346.5
C5 391.6 1031.1 667.3
C6 -712.4 -894.7 -762.7
C7 -514.7 511.5 372.9
C8 759.9 -69.9 -152.8
C9 -723.1 524.6 291.9
C10 855.5 -582.7 -182.1
C11 -140.7 826.8 482.6
H12 -56.1 218.6 65.7
H13 29.4 -8.9 109.4
H14 -627.8 175.1 89.1
H15 -104.0 -21.3 -45.7
H16 56.5 -273.5 -72.2
H17 19.8 -69.8 -21.1
H18 35.3 -193.6 -53.3
H19 489.2 -91.4 12.2
H20 -170.6 20.0 -86.0
H21 18.9 -256.2 -109.5

C=C[C@@H](OC)O/C=C/c1ccc(C#N)cc1

Energy above the relaxed shape: 183.2 kJ/mol

Positions:
C1 1.700 2.688 -2.572
C2 0.685 1.899 -2.715
C3 0.728 0.424 -3.015
O4 1.922 -0.053 -2.675
C5 2.089 -1.432 -3.025
O6 -0.339 -0.201 -2.286
C7 -0.221 -0.083 -0.902
C8 -1.147 -0.620 -0.088
C9 -1.195 -0.589 1.283
C10 -2.349 -0.960 1.980
C11 -2.407 -0.918 3.367
C12 -1.371 -0.464 4.159
C13 -1.380 -0.360 5.606
N14 -1.459 -0.366 6.669
C15 -0.167 0.029 3.441
C16 -0.173 -0.108 2.137
H17 2.711 2.259 -2.392
H18 1.631 3.785 -2.400
H19 -0.313 2.413 -2.909
H20 0.458 0.213 -4.104
H21 1.446 -2.054 -2.392
H22 3.047 -1.636 -2.725
H23 2.029 -1.580 -4.072
H24 0.514 0.574 -0.542
H25 -1.981 -1.219 -0.620
H26 -3.164 -1.403 1.419
H27 -3.297 -1.267 3.907
H28 0.678 0.366 3.996
H29 0.792 0.257 1.610

Forces:
C1 311.3 145.7 153.1
C2 -326.7 28.7 -191.2
C3 -179.4 107.4 -59.4
O4 135.5 -100.7 0.6
C5 -119.2 76.0 126.1
O6 -4.9 -38.5 119.0
C7 -131.0 -30.6 -118.5
C8 -110.4 -156.7 -432.5
C9 -72.8 50.5 417.3
C10 27.7 -58.5 -56.6
C11 -87.8 -33.3 143.3
C12 243.7 150.5 -88.7
C13 28.3 -55.7 -1442.4
N14 -79.4 13.3 1371.8
C15 -281.4 -140.4 366.4
C16 315.9 116.4 -467.6
H17 -72.2 35.5 -41.5
H18 -20.2 -98.9 -34.8
H19 109.0 -105.8 47.6
H20 22.5 24.2 121.0
H21 -26.0 5.1 -62.7
H22 237.9 -58.5 56.3
H23 -54.8 -22.0 -93.8
H24 110.6 57.3 23.3
H25 132.6 100.3 87.4
H26 -13.3 18.2 12.5
H27 24.5 11.3 -49.3
H28 32.8 27.7 17.4
H29 -152.6 -68.8 76.2